Calculated positions (pm) and forces (nN, ±0.014), a distorted molecule. Atoms in the order of the SMILES, hydrogens last

COC(CB(O)O)OC

Energy above the relaxed shape: 33 zJ

{"atoms": ["C", "O", "C", "C", "B", "O", "O", "O", "C", "H", "H", "H", "H", "H", "H", "H", "H", "H", "H", "H"],
 "positions": [[-277.2, 29.3, 8.5], [-150.2, 92.3, 11.3], [-48.8, 12.0, -40.6], [76.8, 95.3, -54.0], [204.5, 14.6, -100.9], [314.5, 79.9, -155.7], [215.2, -120.6, -89.2], [-30.1, -105.5, 38.2], [3.9, -80.0, 173.9], [-303.0, -0.7, -93.4], [-349.2, 102.4, 43.9], [-279.5, -58.7, 72.8], [-79.7, -28.6, -137.5], [97.7, 143.8, 41.7], [56.4, 176.5, -123.8], [382.0, 26.5, -175.9], [135.5, -157.0, -48.3], [107.1, -45.8, 183.6], [-62.8, -5.8, 217.3], [-7.3, -174.3, 226.5]],
 "forces": [[-0.015, -0.006, -0.031], [0.07, 0.006, -0.011], [-0.001, -0.059, 0.011], [0.259, 0.181, -0.161], [1.799, 0.077, -0.763], [-7.834, 4.897, 2.567], [-0.276, 0.003, 0.121], [-0.013, 0.007, -0.055], [-0.018, 0.013, 0.057], [0.0, -0.001, 0.006], [-0.002, 0.012, 0.004], [0.003, -0.01, 0.012], [0.001, -0.009, -0.002], [0.001, 0.015, 0.005], [0.003, 0.008, 0.024], [6.001, -5.097, -1.768], [-0.005, -0.032, -0.004], [0.009, 0.002, -0.008], [0.005, 0.0, -0.002], [0.013, -0.005, -0.003]]}